# Deprotonation enthalpies of C=CCOC(C=C)B(O)O (calculated, isolated molecules, 298.15 K, machine-learned potential, ±0.02 eV)

ion formed: atom, deprotonation enthalpy (eV)
C=CCOC(C=C)B([O-])O: O, 15.472